Calculated bond dissociation enthalpies (gas phase, 298.15 K, machine-learned potential, ±1.8 kJ/mol):

**O=C1OCC1O**

bond: radicals formed; bond dissociation enthalpy (kJ/mol)
C-H: O=C1OC[C]1O + hydrogen atom ([H]); 377.7
C-O: O=C1[CH]CO1 + hydroxyl radical ([OH]); 386.0
C-H: O=C1O[CH]C1O + hydrogen atom ([H]); 427.7
O-H: [O]C1COC1=O + hydrogen atom ([H]); 435.7

**O=C1OCC1S**

C-S: O=C1[CH]CO1 + sulfanyl radical ([SH]); 302.9
S-H: O=C1OCC1[S] + hydrogen atom ([H]); 365.4
C-H: O=C1OC[C]1S + hydrogen atom ([H]); 373.7
C-H: O=C1O[CH]C1S + hydrogen atom ([H]); 423.3

**O=C1OCC1[SiH3]**

C-Si: O=C1[CH]CO1 + [SiH3]; 360.1
Si-H: O=C1OCC1[SiH2] + hydrogen atom ([H]); 386.7
C-H: O=C1OC[C]1[SiH3] + hydrogen atom ([H]); 404.8
C-H: O=C1O[CH]C1[SiH3] + hydrogen atom ([H]); 420.4

**O=CC1COC1=O**

C-C: formyl radical ([CH]=O) + O=C1[CH]CO1; 339.4
C-H: O=[C]C1COC1=O + hydrogen atom ([H]); 381.9
C-H: O=C[C]1COC1=O + hydrogen atom ([H]); 392.9
C-H: O=CC1[CH]OC1=O + hydrogen atom ([H]); 430.0